Conformers of CC[C@@H]1CC[C@@H](CC#N)C1=O (calculated, gas phase, atoms numbered as in the SMILES, hydrogens last, machine-learned potential, ±0.4 kJ/mol)

conformer: shape | ΔE (kJ/mol)
1: C1-C2-C3-C4 -65°; C5-C6-C7-C8 -64° | 0.0
2: C1-C2-C3-C4 -64°; C5-C6-C7-C8 53° | 0.1
3: C1-C2-C3-C4 59°; C5-C6-C7-C8 -64° | 1.8
4: C1-C2-C3-C4 60°; C5-C6-C7-C8 54° | 1.9
5: C1-C2-C3-C4 -167°; C5-C6-C7-C8 -64° | 3.2